# Conformers of Cc1nc([C@H](O)c2ccccc2)ns1 (calculated, gas phase, atoms numbered as in the SMILES, hydrogens last, machine-learned potential, ±0.1 kcal/mol)

| conformer | shape | energy above the lowest (kcal/mol) |
| --- | --- | --- |
| 1 | N3-C4-C5-O6 -167°; C4-C5-O6-H19 -11°; C4-C5-C7-C8 101°; hydrogen bond O6-H···N13 2.06 Å | 0.00 |
| 2 | N3-C4-C5-O6 -170°; C4-C5-O6-H19 -6°; C4-C5-C7-C8 -81°; hydrogen bond O6-H···N13 2.05 Å | 0.00 |
| 3 | N3-C4-C5-O6 40°; C4-C5-O6-H19 -39°; C4-C5-C7-C8 123°; hydrogen bond O6-H···N3 2.24 Å | 0.08 |
| 4 | N3-C4-C5-O6 -168°; C4-C5-O6-H19 -10°; C4-C5-C7-C8 -77°; hydrogen bond O6-H···N13 2.07 Å | 0.25 |